Calculated enthalpies of isomers (isolated molecules, 298.15 K, ±0.008 eV)

**C5H10N2O**

isomer	ΔH relative to the lowest isomer listed (eV)
C1N[C@@H]2CNC[C@@H]2O1	0.000
C1N[C@@H]2CNC[C@H]2O1	0.788

**C5H10N2O3S**

isomer	ΔH relative to the lowest isomer listed (eV)
CN(/C=C/[N+](=O)[O-])C[S@@](C)=O	0.000
CN(/C=C\[N+](=O)[O-])C[S@@](C)=O	0.204